Geometry (computed, gas phase, Å, at the energy minimum)

17
C7H4F3NO2
H 0.91 2.22 -1.77
N 0.22 0.45 -1.62
C -0.14 -0.31 0.63
H -0.89 -2.31 0.81
F 1.10 0.10 2.59
C -0.58 -1.54 0.13
C -0.12 -0.13 2.13
O 0.86 2.44 1.20
C 0.76 2.04 0.07
C -0.61 -1.75 -1.24
F -0.93 0.85 2.53
F -0.56 -1.25 2.73
H -0.95 -2.69 -1.65
C 0.25 0.66 -0.30
H -0.20 -0.84 -3.16
C -0.20 -0.73 -2.08
O 1.09 2.78 -0.99
SMILES: O=C(O)c1ncccc1C(F)(F)F

19
C8H6F3NS
C 0.08 1.01 -1.58
H -1.47 -1.66 0.85
C 0.24 -1.68 2.26
C -0.59 -1.16 1.24
H -1.72 0.36 -0.60
H -0.43 1.65 -2.30
H 1.04 1.47 -1.33
F -0.77 -1.01 -2.46
C -0.17 0.06 0.78
S 1.26 0.57 1.60
C -0.79 0.86 -0.32
C -1.16 2.21 0.14
C 0.36 -0.30 -2.27
C 1.29 -0.85 2.55
H 2.07 -0.99 3.28
H 0.08 -2.63 2.75
N -1.42 3.28 0.48
F 1.20 -1.08 -1.58
F 0.90 -0.09 -3.47
SMILES: N#C[C@@H](CC(F)(F)F)c1cccs1

34
C13H19NSi
C -0.41 -0.02 2.61
H 2.71 -0.32 0.04
H -1.16 -0.45 1.94
Si 1.31 -0.61 2.19
N -3.76 -0.74 -1.60
H -0.49 1.06 2.55
H -2.27 2.26 -1.90
C 1.16 1.01 -1.71
C 0.03 0.94 -2.74
H -2.91 -2.57 -2.02
H 1.14 -2.83 3.30
H -0.68 -0.32 3.63
C -1.50 -0.99 -2.38
C 0.51 2.27 -2.25
H 0.67 -2.93 1.60
H 2.32 -0.20 4.42
H -0.12 2.81 -1.56
C 0.88 0.60 -0.33
C -3.56 0.57 -1.58
H 2.53 1.20 3.36
H 1.09 2.89 -2.92
C 2.54 0.11 3.40
C 1.38 -2.48 2.29
H 3.55 -0.22 3.16
H -4.39 1.18 -1.26
H 2.14 0.77 -2.08
H -0.10 0.86 0.05
H -0.71 -1.66 -2.69
H 0.36 0.65 -3.73
C -2.36 1.18 -1.94
H 2.38 -2.85 2.04
C 1.73 -0.07 0.46
C -2.73 -1.50 -2.01
C -1.29 0.39 -2.35
SMILES: C[Si](C)(C)/C=C/[C@@H]1C[C@@H]1c1ccncc1

22
C6H12O3Si
H 2.40 1.20 2.57
H 0.07 0.71 3.37
H -2.40 -1.96 -1.85
O 0.13 0.62 -0.53
H 2.56 -0.48 0.84
H -1.96 -0.80 -0.57
C 1.57 1.16 1.87
C -0.37 -1.99 -1.38
H -2.38 -0.23 -3.94
H -0.58 1.45 1.91
H -0.14 0.27 -3.30
H 0.29 2.43 3.08
C -1.65 -1.24 -1.51
H -2.00 1.41 -2.25
C 0.26 1.45 2.60
C 0.64 -0.31 0.04
Si -1.51 0.14 -2.81
O -0.05 -2.94 -2.03
C 1.57 -0.22 1.22
H 1.29 -1.00 1.92
O 0.51 -1.60 -0.35
H 1.75 1.91 1.11
SMILES: CCCC(=O)OC(=O)C[SiH3]

16
C6H9N
H 1.20 -0.85 -0.88
H -1.26 -1.23 -0.52
H -1.57 0.45 -0.86
H 1.34 -0.02 3.32
C 0.64 0.68 2.86
C -0.59 0.10 0.98
C -0.82 -0.23 -0.46
H -1.48 0.09 1.63
H 1.06 1.68 2.99
C 0.46 -0.17 -1.29
H 0.89 0.83 -1.23
H -0.25 -1.04 -4.85
N 0.55 0.38 1.45
H -0.32 0.62 3.38
C -0.05 -0.79 -3.84
C 0.20 -0.51 -2.69
SMILES: C#CCC/C=N/C

16
C6H9N
H 0.28 -0.79 -4.43
H 0.37 2.30 1.89
N -0.21 0.36 2.26
H -1.22 -0.05 -0.30
C 0.65 -0.60 -2.20
H -0.81 -1.75 -0.22
C 0.84 -0.49 -0.75
H 0.02 -1.61 2.00
C -0.49 1.66 1.69
H -1.33 2.10 2.23
C 0.45 -0.70 -3.38
H -0.70 1.68 0.62
H 1.61 -1.19 -0.44
H 1.21 0.51 -0.52
C -0.22 -0.67 1.51
C -0.45 -0.75 0.02
SMILES: C#CCC/C=N\C